**Geometry, computed (isolated molecules, Å, at the energy minimum)**

27
C8H16O2Si
H -1.5698 2.6052 -1.2663
H 2.3328 2.8123 0.7990
H 0.8590 -1.8156 0.5354
H -2.3943 -3.5813 -2.2113
C 1.6939 -1.1183 0.4777
H 3.2728 1.5255 1.5517
H -0.1267 1.9084 2.4081
H 0.8254 0.6143 3.1297
C -1.2881 1.7333 -0.6960
C -1.0259 0.4725 -1.4700
H -1.4348 -3.4260 -0.7136
O -1.7604 -1.7080 -1.8335
H 3.2099 1.6572 -0.2045
H 2.1950 -1.2571 -0.4818
C 0.1209 1.2224 -0.7953
C -1.4857 -0.8009 -0.8827
H -1.7916 1.6057 0.2515
H -1.0718 0.5162 -2.5465
H 0.7227 1.7485 -1.5294
Si 1.1200 0.6466 0.6873
C 2.6223 1.7640 0.7088
C 0.1849 0.8699 2.2835
H 2.4053 -1.3792 1.2633
H -3.1096 -2.8527 -0.7458
O -1.6029 -1.0248 0.2995
C -2.2042 -2.9740 -1.3343
H -0.6992 0.2359 2.3156

Structure: COC(=O)[C@H]1C[C@H]1[Si](C)(C)C